Bonds broken and formed, computed (gas phase, 298.15 K, bond dissociation enthalpies in kcal/mol, ±0.5 kcal/mol)

C#CCC=NCC(=C)C + hydrogen sulfide, S -> methanethiol, CS + C#CCC=NCC=C: ΔH 8.3 kcal/mol
  broken: C-C in C#CCC=NCC(=C)C 100.7, S-H in hydrogen sulfide, S 90.9
  formed: C-S in methanethiol, CS 74.4, C-H in C#CCC=NCC=C 108.9

NNC1COCC2CCNC21 + hydrogen chloride, Cl -> NNC1COCC2CCNC21Cl + hydrogen, [H][H]: ΔH 6.3 kcal/mol
  broken: C-H in NNC1COCC2CCNC21 89.6, Cl-H in hydrogen chloride, Cl 103.0
  formed: C-Cl in NNC1COCC2CCNC21Cl 82.2, H-H in hydrogen, [H][H] 104.1